Calculated isomers (isolated molecules, 298.15 K)

C7H12N2O3 (±0.5 kcal/mol):

| isomer | relative enthalpy (kcal/mol) |
| --- | --- |
| C=C(CO/C=C/[N+](=O)[O-])N(C)C | 123.2 |
| CC(=O)[C@H]1CCC[C@@H]1N[N+](=O)[O-] | 85.5 |
| CC(=O)N[C@H]1CCC[C@H]1[N+](=O)[O-] | 60.8 |
| NC(=O)[C@H]1CCC[C@H](ON=O)C1 | 53.6 |
| NC(=O)[C@H]1CCC[C@H]([N+](=O)[O-])C1 | 52.7 |
| NC(=O)[C@H]1CCCC[C@@H]1[N+](=O)[O-] | 52.0 |
| CC(=O)C/C(CNC(C)=O)=N\O | 37.6 |
| COCC[C@](N)(C#N)OC(C)=O | 28.2 |
| COC(=O)[C@](N)(C#N)CCCO | 25.6 |
| CC(=O)O[C@](N)(C#N)CCCO | 17.9 |
| C=C[C@H](NC(C)=O)OC(=O)CN | 14.9 |
| CC(=O)N[C@H]1C(=O)OC[C@H]1CN | 0.0 |

C8H12F3NO3 (±0.7 kcal/mol):

| isomer | relative enthalpy (kcal/mol) |
| --- | --- |
| C=C[C@H](OC(=O)CN(C)C)OC(F)(F)F | 46.2 |
| CC(=O)CCC(=O)N(C)COC(F)(F)F | 17.3 |
| CC(=O)NC[C@H](C)OC(=O)CC(F)(F)F | 0.0 |

C3HF3N2S (±0.4 kcal/mol):

| isomer | relative enthalpy (kcal/mol) |
| --- | --- |
| Fc1snnc1C(F)F | 40.0 |
| FC(F)(F)c1cnns1 | 20.2 |
| FC(F)(F)c1csnn1 | 18.2 |
| FC(F)(F)c1nncs1 | 17.3 |
| FC(F)(F)c1ncsn1 | 0.0 |

C5H2F4N2O (±0.5 kcal/mol):

| isomer | relative enthalpy (kcal/mol) |
| --- | --- |
| Fc1ccc(OC(F)(F)F)nn1 | 1.6 |
| Oc1cc(F)c(C(F)(F)F)nn1 | 0.0 |

C12H11Br (±0.6 kcal/mol):

| isomer | relative enthalpy (kcal/mol) |
| --- | --- |
| C#Cc1cccc2c1C[C@H](Br)CC2 | 36.2 |
| CCc1ccc2cccc(Br)c2c1 | 0.0 |

C15H23ClN4O (±0.3 kcal/mol):

| isomer | relative enthalpy (kcal/mol) |
| --- | --- |
| C[C@H](C1CCCC1)n1c(NCC=O)nc2c1C[C@H](Cl)CN2 | 0.3 |
| C[C@H](C1CCCC1)n1c(NCC=O)nc2c1C[C@@H](Cl)CN2 | 0.0 |